**Bond dissociation enthalpies, calculated (isolated molecules, 298.15 K, ±0.5 kcal/mol)**

**CN(C)CCCCS(C)(=O)=O**

bond	radicals formed	bond dissociation enthalpy (kcal/mol)
C-S	CN(C)CCCC[S](=O)=O + [CH3] (methyl radical)	71.2
C-S	[CH2]CCCN(C)C + C[S](=O)=O	73.3
C-N	[CH3] (methyl radical) + C[N]CCCCS(C)(=O)=O	78.3
C-N	C[N]C + [CH2]CCCS(C)(=O)=O	80.4
C-C	[CH2]N(C)C + [CH2]CCS(C)(=O)=O	82.2
C-C	[CH2]CN(C)C + [CH2]CS(C)(=O)=O	89.2
C-H	CN(C)[CH]CCCS(C)(=O)=O + [H] (hydrogen atom)	92.6
C-H	[CH2]N(C)CCCCS(C)(=O)=O + [H] (hydrogen atom)	93.1
C-C	[CH2]CCN(C)C + [CH2]S(C)(=O)=O	93.6
C-H	CN(C)CC[CH]CS(C)(=O)=O + [H] (hydrogen atom)	95.6
C-H	CN(C)C[CH]CCS(C)(=O)=O + [H] (hydrogen atom)	98.8
C-H	CN(C)CCC[CH]S(C)(=O)=O + [H] (hydrogen atom)	100.2
C-H	[CH2]S(=O)(=O)CCCCN(C)C + [H] (hydrogen atom)	104.5

**CN(C)CCCC[N+](=O)[O-]**

bond	radicals formed	bond dissociation enthalpy (kcal/mol)
C-N	[CH2]CCCN(C)C + O=[N+][O-]	63.6
C-N	[CH3] (methyl radical) + C[N]CCCC[N+](=O)[O-]	78.4
C-N	C[N]C + [CH2]CCC[N+](=O)[O-]	80.5
C-C	[CH2]N(C)C + [CH2]CC[N+](=O)[O-]	82.6
C-C	[CH2]CN(C)C + [CH2]C[N+](=O)[O-]	91.8
C-C	[CH2]CCN(C)C + [CH2][N+](=O)[O-]	92.1
C-H	CN(C)[CH]CCC[N+](=O)[O-] + [H] (hydrogen atom)	92.4
C-H	[CH2]N(C)CCCC[N+](=O)[O-] + [H] (hydrogen atom)	92.5
C-H	CN(C)CCC[CH][N+](=O)[O-] + [H] (hydrogen atom)	94.2
C-H	CN(C)CC[CH]C[N+](=O)[O-] + [H] (hydrogen atom)	98.5
C-H	CN(C)C[CH]CC[N+](=O)[O-] + [H] (hydrogen atom)	98.7

**COC(=O)CCCCC(C)(C)C**

bond	radicals formed	bond dissociation enthalpy (kcal/mol)
C-C	[CH2]CCCC(=O)OC + C[C](C)C (tert-butyl radical)	85.9
C-C	[CH2]C(=O)OC + [CH2]CCC(C)(C)C	86.3
C-C	COC(=O)CCCC[C](C)C + [CH3] (methyl radical)	87.3
C-O	[CH3] (methyl radical) + CC(C)(C)CCCCC([O])=O	87.4
C-C	[CH2]CC(=O)OC + [CH2]CC(C)(C)C	88.8
C-C	[CH2]CCC(=O)OC + [CH2]C(C)(C)C	89.3
C-H	COC(=O)[CH]CCCC(C)(C)C + [H] (hydrogen atom)	94.0
C-C	CO[C]=O + [CH2]CCCC(C)(C)C	94.1
C-H	COC(=O)CC[CH]CC(C)(C)C + [H] (hydrogen atom)	98.2
C-H	COC(=O)CCC[CH]C(C)(C)C + [H] (hydrogen atom)	99.5
C-H	[CH2]OC(=O)CCCCC(C)(C)C + [H] (hydrogen atom)	99.6
C-H	COC(=O)C[CH]CCC(C)(C)C + [H] (hydrogen atom)	100.0
C-O	C[O] (methoxy radical) + CC(C)(C)CCCC[C]=O	100.4
C-H	[CH2]C(C)(C)CCCCC(=O)OC + [H] (hydrogen atom)	102.2

**COC(=O)CCCCC(C)=O**

bond	radicals formed	bond dissociation enthalpy (kcal/mol)
C-C	[CH2]CCCC(=O)OC + C[C]=O (acetyl radical)	85.1
C-C	COC(=O)CCCC[C]=O + [CH3] (methyl radical)	85.5
C-C	[CH2]CCC(=O)OC + [CH2]C(C)=O	85.7
C-C	[CH2]C(=O)OC + [CH2]CCC(C)=O	87.5
C-O	[CH3] (methyl radical) + CC(=O)CCCCC([O])=O	88.0
C-C	[CH2]CC(=O)OC + [CH2]CC(C)=O	90.8
C-H	COC(=O)CCC[CH]C(C)=O + [H] (hydrogen atom)	93.3
C-H	COC(=O)[CH]CCCC(C)=O + [H] (hydrogen atom)	93.7
C-C	CO[C]=O + [CH2]CCCC(C)=O	95.2
C-H	COC(=O)CC[CH]CC(C)=O + [H] (hydrogen atom)	98.3
C-H	[CH2]C(=O)CCCCC(=O)OC + [H] (hydrogen atom)	98.3
C-H	COC(=O)C[CH]CCC(C)=O + [H] (hydrogen atom)	98.5
C-H	[CH2]OC(=O)CCCCC(C)=O + [H] (hydrogen atom)	100.7
C-O	C[O] (methoxy radical) + CC(=O)CCCC[C]=O	101.3